**Calculated reaction enthalpies from bond strengths (isolated molecules, 298.15 K, bond dissociation enthalpies in kJ/mol, ±2 kJ/mol)**

CC(N)(C#N)C(N)=O + BrBr (bromine) -> N#CC(N)(CBr)C(N)=O + Br (hydrogen bromide); broken C-H in CC(N)(C#N)C(N)=O 433.8, Br-Br in BrBr (bromine) 192.5; formed C-Br in N#CC(N)(CBr)C(N)=O 297.7, H-Br in Br (hydrogen bromide) 364.7; ΔH 626.3 - 662.4 = -36.1 kJ/mol